Calculated conformers (gas phase, atoms numbered as in the SMILES, hydrogens last, machine-learned potential, ±0.004 eV)

CO[C@H]1CCN(C=O)C(=O)C1

conformer: shape | relative energy (eV)
1: C1-O2-C3-C4 70°; C5-N6-C7-O8 -2° | 0.000
2: C1-O2-C3-C4 170°; C5-N6-C7-O8 1° | 0.027
3: C1-O2-C3-C4 80°; C5-N6-C7-O8 2° | 0.071
4: C1-O2-C3-C4 173°; C5-N6-C7-O8 2° | 0.074
5: C1-O2-C3-C4 68°; C5-N6-C7-O8 -2° | 0.103

CO[C@H]1CCN(CN)C(=O)C1

1: C1-O2-C3-C4 172°; C5-N6-C7-N8 -90°; N6-C7-N8-H22 58° | 0.000
2: C1-O2-C3-C4 70°; C5-N6-C7-N8 -117°; N6-C7-N8-H22 -61° | 0.004
3: C1-O2-C3-C4 167°; C5-N6-C7-N8 79°; N6-C7-N8-H22 76° | 0.014
4: C1-O2-C3-C4 170°; C5-N6-C7-N8 -80°; N6-C7-N8-H22 -78° | 0.016
5: C1-O2-C3-C4 75°; C5-N6-C7-N8 111°; N6-C7-N8-H22 -57° | 0.019

CO[C@H]1CCN(N)C(=O)C1

1: C1-O2-C3-C4 169°; C5-N6-N7-H19 -119° | 0.000
2: C1-O2-C3-C4 169°; C5-N6-N7-H19 -141° | 0.020
3: C1-O2-C3-C4 -60°; C5-N6-N7-H19 113° | 0.124
4: C1-O2-C3-C4 70°; C5-N6-N7-H19 129° | 0.169